Tautomers (calculated, isolated molecules, 298.15 K, ±0.4 to 0.8 kcal/mol)

| tautomer A | tautomer B | ΔH (A to B) (kcal/mol) | ΔG (A to B) (kcal/mol) |
| --- | --- | --- | --- |
| COC=NOC(=O)CNC(C)=O | C=C(O)NC=C(O)ON=COC | 47.2 | 47.9 |
| COC=NOC(=O)CNC(C)=O | C=C(O)NCC(=O)ON=COC | 25.2 | 25.9 |
| COC=NOC(=O)CNC(C)=O | COC=NOC(O)=CNC(C)=O | 21.8 | 21.9 |
| COC=NOC(=O)CNC(C)=O | COC=NOC(O)=CN=C(C)O | 33.2 | 33.2 |
| COC=NOC(C)=O | C=C(O)ON=COC | 23.6 | 24.4 |
| COCC(=O)ON=CO | COCC(=O)ONC=O | -1.7 | -2.1 |
| COCC(=O)ON=CO | COC=C(O)ONC=O | 21.2 | 21.0 |
| COCC(=O)ON=CO | COC=C(O)ON=CO | 23.1 | 22.4 |
| COCC=NOC(=O)Cc1ccc([N+](=O)[O-])cc1 | COCC=NOC(O)=Cc1ccc([N+](=O)[O-])cc1 | 16.3 | 15.9 |
| COCCC(=O)ON=CS | COCCC(=O)ONC=S | 3.2 | 2.5 |
| COCCC(=O)ON=CS | COCC=C(O)ON=CS | 21.3 | 20.8 |
| COCCC(=O)ON=CS | COCC=C(O)ONC=S | 25.5 | 24.8 |
| COCCC(=O)ON=Cc1ccc(C)cc1 | C=c1ccc(=CNOC(O)=CCOC)cc1 | 52.7 | 53.8 |
| COCCC(=O)ON=Cc1ccc(C)cc1 | COCC=C(O)ON=Cc1ccc(C)cc1 | 19.8 | 20.5 |
| COCCC(=O)ON=Cc1ccc(C)cc1 | C=c1ccc(=CNOC(=O)CCOC)cc1 | 29.3 | 30.1 |
| COCCC(=O)ON=Cc1ccc([N+](=O)[O-])cc1 | COCC=C(O)ON=Cc1ccc([N+](=O)[O-])cc1 | 20.2 | 20.6 |
| COc1ccc(C=NOC(=O)CC(F)(F)F)cc1 | COc1ccc(C=NOC(O)=CC(F)(F)F)cc1 | 19.4 | 19.3 |
| COc1ccc(CC(=O)ON=CC(F)(F)F)cc1 | COc1ccc(C=C(O)ON=CC(F)(F)F)cc1 | 18.1 | 17.8 |
| COc1ccc(CC(=O)ON=CN)cc1 | COc1ccc(C=C(O)ONC=N)cc1 | 27.4 | 28.3 |
| COc1ccc(CC(=O)ON=CN)cc1 | COc1ccc(CC(=O)ONC=N)cc1 | 8.7 | 9.0 |
| COc1ccc(CC(=O)ON=CN)cc1 | COc1ccc(C=C(O)ON=CN)cc1 | 17.5 | 17.4 |
| CP(C)C=NOC(=O)CC(C)(C)C | CP(C)C=NOC(O)=CC(C)(C)C | 23.0 | 23.1 |
| CP(C)C=NOC(=O)C[Si](C)(C)C | CP(C)C=NOC(O)=C[Si](C)(C)C | 20.0 | 20.0 |